Computed deprotonation enthalpies (isolated molecules, 298.15 K, machine-learned potential, ±0.5 kcal/mol):

**C#CCC=NCF**

| ion formed | atom | deprotonation enthalpy (kcal/mol) |
| --- | --- | --- |
| [C-]#CCC=NCF | C | 374.3 |

**CN(C)c1cccc2ccc(O)cc12**

| ion formed | atom | deprotonation enthalpy (kcal/mol) |
| --- | --- | --- |
| CN(C)c1cccc2ccc([O-])cc12 | O | 344.5 |

**CCN=CCC(N)=O**

| ion formed | atom | deprotonation enthalpy (kcal/mol) |
| --- | --- | --- |
| CCN=C[CH-]C(N)=O | C | 350.1 |
| CCN=CCC([NH-])=O | N | 357.7 |

**OCCC1CCC(C(F)F)CC1**

| ion formed | atom | deprotonation enthalpy (kcal/mol) |
| --- | --- | --- |
| [O-]CCC1CCC(C(F)F)CC1 | O | 370.4 |

**CSc1ccc2c(C(C)(C)C)c[nH]c2c1**

| ion formed | atom | deprotonation enthalpy (kcal/mol) |
| --- | --- | --- |
| CSc1ccc2c(C(C)(C)C)c[n-]c2c1 | N | 344.4 |